## Computed enthalpies of homolysis (gas phase, 298.15 K, some bonds left out, ±0.6 kcal/mol)

### CC(=O)OCNC(=O)OCC(C)(C)C

| bond | radicals formed | enthalpy of homolysis (kcal/mol) |
| --- | --- | --- |
| C-C | [CH3] (methyl radical) + CC(C)(C)COC(=O)NCO[C]=O | 94.9 |
| C-O | C[C]=O (acetyl radical) + CC(C)(C)COC(=O)NC[O] | 101.0 |
| C-O | CC([O])=O + [CH2]NC(=O)OCC(C)(C)C | 87.0 |
| C-N | [CH2]OC(C)=O + CC(C)(C)COC([NH])=O | 99.7 |
| C-N | CC(=O)OC[NH] + CC(C)(C)CO[C]=O | 103.8 |
| C-O | CC(=O)OCN[C]=O + CC(C)(C)C[O] | 99.9 |
| C-O | CC(=O)OCNC([O])=O + [CH2]C(C)(C)C | 91.5 |
| C-C | [CH2]OC(=O)NCOC(C)=O + C[C](C)C (tert-butyl radical) | 87.7 |
| C-C | C[C](C)COC(=O)NCOC(C)=O + [CH3] (methyl radical) | 88.3 |
| C-H | [CH2]C(=O)OCNC(=O)OCC(C)(C)C + [H] (hydrogen atom) | 98.6 |
| C-H | CC(=O)O[CH]NC(=O)OCC(C)(C)C + [H] (hydrogen atom) | 99.9 |
| N-H | CC(=O)OC[N]C(=O)OCC(C)(C)C + [H] (hydrogen atom) | 111.3 |
| C-H | CC(=O)OCNC(=O)O[CH]C(C)(C)C + [H] (hydrogen atom) | 98.8 |
| C-H | [CH2]C(C)(C)COC(=O)NCOC(C)=O + [H] (hydrogen atom) | 102.9 |

### Sc1cscc1Cc1ccccc1

| bond | radicals formed | enthalpy of homolysis (kcal/mol) |
| --- | --- | --- |
| C-S | [SH] (sulfanyl radical) + [c]1cscc1Cc1ccccc1 | 91.7 |
| C-C | Sc1[c]csc1 + [CH2]c1ccccc1 (benzyl radical) | 96.5 |
| C-C | [CH2]c1cscc1S + [c]1ccccc1 (phenyl radical) | 92.4 |
| S-H | [S]c1cscc1Cc1ccccc1 + [H] (hydrogen atom) | 78.5 |
| C-H | Sc1[c]scc1Cc1ccccc1 + [H] (hydrogen atom) | 118.5 |
| C-H | Sc1cs[c]c1Cc1ccccc1 + [H] (hydrogen atom) | 117.3 |
| C-H | Sc1cscc1[CH]c1ccccc1 + [H] (hydrogen atom) | 86.9 |
| C-H | Sc1cscc1Cc1[c]cccc1 + [H] (hydrogen atom) | 113.1 |
| C-H | Sc1cscc1Cc1c[c]ccc1 + [H] (hydrogen atom) | 112.5 |
| C-H | Sc1cscc1Cc1cc[c]cc1 + [H] (hydrogen atom) | 113.0 |

### NCN1CC(CO)CC1=O

| bond | radicals formed | enthalpy of homolysis (kcal/mol) |
| --- | --- | --- |
| C-N | [NH2] (amino radical) + [CH2]N1CC(CO)CC1=O | 81.2 |
| C-N | [CH2]N + O=C1CC(CO)C[N]1 | 90.7 |
| C-C | NCN1C[CH]CC1=O + [CH2]O | 85.5 |
| C-O | [CH2]C1CC(=O)N(CN)C1 + [OH] (hydroxyl radical) | 94.8 |
| N-H | [NH]CN1CC(CO)CC1=O + [H] (hydrogen atom) | 101.9 |
| C-H | N[CH]N1CC(CO)CC1=O + [H] (hydrogen atom) | 92.9 |
| C-H | NCN1[CH]C(CO)CC1=O + [H] (hydrogen atom) | 93.4 |
| C-H | NCN1C[C](CO)CC1=O + [H] (hydrogen atom) | 98.0 |
| C-H | NCN1CC([CH]O)CC1=O + [H] (hydrogen atom) | 95.5 |
| O-H | NCN1CC(C[O])CC1=O + [H] (hydrogen atom) | 105.1 |
| C-H | NCN1CC(CO)[CH]C1=O + [H] (hydrogen atom) | 95.7 |

### Nc1ccc(CC(=O)N=Cc2ccccc2)cc1

| bond | radicals formed | enthalpy of homolysis (kcal/mol) |
| --- | --- | --- |
| C-N | [NH2] (amino radical) + O=C(Cc1cc[c]cc1)N=Cc1ccccc1 | 104.4 |
| C-C | Nc1cc[c]cc1 + [CH2]C(=O)N=Cc1ccccc1 | 98.7 |
| C-C | [CH2]c1ccc(N)cc1 + O=[C]N=Cc1ccccc1 | 53.7 |
| C-N | Nc1ccc(C[C]=O)cc1 + [N]=Cc1ccccc1 | 79.3 |
| C-C | [CH]=NC(=O)Cc1ccc(N)cc1 + [c]1ccccc1 (phenyl radical) | 108.4 |
| N-H | [NH]c1ccc(CC(=O)N=Cc2ccccc2)cc1 + [H] (hydrogen atom) | 90.7 |
| C-H | Nc1[c]cc(CC(=O)N=Cc2ccccc2)cc1 + [H] (hydrogen atom) | 113.2 |
| C-H | Nc1c[c]c(CC(=O)N=Cc2ccccc2)cc1 + [H] (hydrogen atom) | 112.9 |
| C-H | Nc1ccc([CH]C(=O)N=Cc2ccccc2)cc1 + [H] (hydrogen atom) | 81.0 |
| C-H | Nc1ccc(CC(=O)N=[C]c2ccccc2)cc1 + [H] (hydrogen atom) | 98.8 |
| C-H | Nc1ccc(CC(=O)N=Cc2[c]cccc2)cc1 + [H] (hydrogen atom) | 113.4 |
| C-H | Nc1ccc(CC(=O)N=Cc2c[c]ccc2)cc1 + [H] (hydrogen atom) | 112.7 |
| C-H | Nc1ccc(CC(=O)N=Cc2cc[c]cc2)cc1 + [H] (hydrogen atom) | 112.8 |

### O=C(COC(F)(F)F)ON=CS

| bond | radicals formed | enthalpy of homolysis (kcal/mol) |
| --- | --- | --- |
| C-C | O=[C]ON=CS + [CH2]OC(F)(F)F | 88.0 |
| C-O | [CH2]C(=O)ON=CS + [O]C(F)(F)F | 90.0 |
| C-F | O=C(CO[C](F)F)ON=CS + [F] (fluorine atom) | 127.5 |
| C-O | O=[C]COC(F)(F)F + [O]N=CS | 75.1 |
| N-O | [O]C(=O)COC(F)(F)F + [N]=CS | 53.9 |
| C-S | [CH]=NOC(=O)COC(F)(F)F + [SH] (sulfanyl radical) | 85.0 |
| C-H | O=C([CH]OC(F)(F)F)ON=CS + [H] (hydrogen atom) | 92.8 |
| C-H | O=C(COC(F)(F)F)ON=[C]S + [H] (hydrogen atom) | 105.8 |
| S-H | O=C(COC(F)(F)F)ON=C[S] + [H] (hydrogen atom) | 88.4 |

### COC(=O)CC(=O)C(C)(OC(=O)Nc1[nH]nnc1N)c1ncsn1

| bond | radicals formed | enthalpy of homolysis (kcal/mol) |
| --- | --- | --- |
| C-O | [CH3] (methyl radical) + CC(OC(=O)Nc1[nH]nnc1N)(C(=O)CC([O])=O)c1ncsn1 | 88.7 |
| C-O | C[O] (methoxy radical) + CC(OC(=O)Nc1[nH]nnc1N)(C(=O)C[C]=O)c1ncsn1 | 100.8 |
| C-C | CO[C]=O + [CH2]C(=O)C(C)(OC(=O)Nc1[nH]nnc1N)c1ncsn1 | 87.7 |
| C-C | [CH2]C(=O)OC + CC([C]=O)(OC(=O)Nc1[nH]nnc1N)c1ncsn1 | 81.4 |
| C-C | COC(=O)C[C]=O + C[C](OC(=O)Nc1[nH]nnc1N)c1ncsn1 | 72.2 |
| C-C | COC(=O)CC(=O)[C](OC(=O)Nc1[nH]nnc1N)c1ncsn1 + [CH3] (methyl radical) | 78.1 |
| C-O | COC(=O)CC(=O)[C](C)c1ncsn1 + Nc1nn[nH]c1NC([O])=O | 51.6 |
| C-O | COC(=O)CC(=O)C(C)([O])c1ncsn1 + Nc1nn[nH]c1N[C]=O | 100.8 |
| C-N | COC(=O)CC(=O)C(C)(O[C]=O)c1ncsn1 + [NH]c1[nH]nnc1N | 80.8 |
| C-N | COC(=O)CC(=O)C(C)(OC([NH])=O)c1ncsn1 + Nc1[c][nH]nn1 | 121.1 |
| C-N | COC(=O)CC(=O)C(C)(OC(=O)Nc1[c]nn[nH]1)c1ncsn1 + [NH2] (amino radical) | 111.4 |
| C-C | COC(=O)CC(=O)[C](C)OC(=O)Nc1[nH]nnc1N + [c]1ncsn1 | 95.4 |
| C-H | [CH2]OC(=O)CC(=O)C(C)(OC(=O)Nc1[nH]nnc1N)c1ncsn1 + [H] (hydrogen atom) | 99.7 |
| C-H | COC(=O)[CH]C(=O)C(C)(OC(=O)Nc1[nH]nnc1N)c1ncsn1 + [H] (hydrogen atom) | 95.6 |
| C-H | [CH2]C(OC(=O)Nc1[nH]nnc1N)(C(=O)CC(=O)OC)c1ncsn1 + [H] (hydrogen atom) | 104.3 |
| N-H | COC(=O)CC(=O)C(C)(OC(=O)[N]c1[nH]nnc1N)c1ncsn1 + [H] (hydrogen atom) | 80.9 |
| N-H | COC(=O)CC(=O)C(C)(OC(=O)NC1=C(N)N=N[N]1)c1ncsn1 + [H] (hydrogen atom) | 86.8 |
| N-H | COC(=O)CC(=O)C(C)(OC(=O)Nc1[nH]nnc1[NH])c1ncsn1 + [H] (hydrogen atom) | 85.3 |
| C-H | COC(=O)CC(=O)C(C)(OC(=O)Nc1[nH]nnc1N)c1n[c]sn1 + [H] (hydrogen atom) | 113.3 |

### C=C(C)CC(=O)N(C)C

| bond | radicals formed | enthalpy of homolysis (kcal/mol) |
| --- | --- | --- |
| C-C | C=[C]CC(=O)N(C)C + [CH3] (methyl radical) | 99.6 |
| C-C | C=[C]C + [CH2]C(=O)N(C)C | 95.4 |
| C-C | [CH2]C(=C)C + CN(C)[C]=O | 71.7 |
| C-N | C=C(C)C[C]=O + C[N]C | 90.1 |
| C-N | C=C(C)CC(=O)[N]C + [CH3] (methyl radical) | 88.4 |
| C-H | [CH]=C(C)CC(=O)N(C)C + [H] (hydrogen atom) | 111.7 |
| C-H | [CH2]C(=C)CC(=O)N(C)C + [H] (hydrogen atom) | 88.5 |
| C-H | C=C(C)[CH]C(=O)N(C)C + [H] (hydrogen atom) | 85.3 |
| C-H | [CH2]N(C)C(=O)CC(=C)C + [H] (hydrogen atom) | 92.2 |

### Cc1cccc2cc(C#N)[nH]c12

| bond | radicals formed | enthalpy of homolysis (kcal/mol) |
| --- | --- | --- |
| C-C | [CH3] (methyl radical) + N#Cc1cc2ccc[c]c2[nH]1 | 105.5 |
| C-C | Cc1cccc2c[c][nH]c12 + [C]#N | 139.9 |
| C-H | [CH2]c1cccc2cc(C#N)[nH]c12 + [H] (hydrogen atom) | 89.1 |
| C-H | Cc1cccc2[c]c(C#N)[nH]c12 + [H] (hydrogen atom) | 120.8 |
| N-H | Cc1cccc2c1[N]C(C#N)=C2 + [H] (hydrogen atom) | 92.7 |